Computed tautomers (gas phase, 298.15 K, ±1.4 to 4 kJ/mol)

tautomer A: tautomer B; ΔH (A to B) (kJ/mol); ΔG (A to B) (kJ/mol); B at equilibrium (%)
CC(=O)C(=C(C=NO)n1nnnc1C(C)(C)C)n1nnnc1C#N: CC(O)=C(C(=CN=O)n1nnnc1C(C)(C)C)n1nnnc1C#N; 86; 88; <1
CC(=O)C(=C(C=NO)n1nnnc1C(C)(C)C)n1nnnc1C#N: CC(=O)C(=C(CN=O)n1nnnc1C(C)(C)C)n1nnnc1C#N; 80; 79; <1
CC(=O)C(=C(C=NO)n1nnnc1C(C)(C)C)n1nnnc1C#N: CC(O)=C(C(=C=NO)n1nnnc1C(C)(C)C)n1nnnc1C#N; 106; 108; <1
CC(=O)C(=C(C=NO)n1nnnc1C(C)(C)C)n1nnnc1C#N: CC(=O)C(C(=CN=O)n1nnnc1C(C)(C)C)n1nnnc1C#N; 80; 79; <1
C=CCNC(=O)c1cccc(N)c1: C=CCN=C(O)c1cccc(N)c1; 56; 59; <1
CN(C)c1cc(-c2ccccc2)nc(C(N)=O)n1: CN(C)c1cc(-c2ccccc2)nc(C(=N)O)n1; 47; 49; <1
CC(=O)Nc1ccc2cnncc2c1C: C=C(O)N=c1ccc2c[nH]ncc-2c1C; 151; 153; <1
CC(=O)Nc1ccc2cnncc2c1C: C=C(O)Nc1ccc2cnncc2c1C; 96; 98; <1
CC(=O)Nc1ccc2cnncc2c1C: CC(=O)N=c1ccc2c[nH]ncc-2c1C; 79; 78; <1
CC(=O)Nc1ccc2cnncc2c1C: CC(O)=Nc1ccc2cnncc2c1C; 34; 35; <1
O=C(COc1ccccc1)ON=CO: OC=NOC(O)=COc1ccccc1; 89; 88; <1
O=C(COc1ccccc1)ON=CO: O=CNOC(=O)COc1ccccc1; -4; -5; 88
O=C(COc1ccccc1)ON=CO: O=CNOC(O)=COc1ccccc1; 88; 88; <1
Sc1cc(Cl)[nH]n1: S=c1cc(Cl)[nH][nH]1; 49; 52; <1
Sc1cc(Cl)[nH]n1: S=C1CC(Cl)=NN1; 27; 29; <1
Sc1cc(Cl)[nH]n1: Sc1cc(Cl)n[nH]1; -5; -5; 87
Sc1cc(Cl)[nH]n1: SC1=NN=C(Cl)C1; 63; 64; <1
O=C(O)CN1CC1O: OC(O)=CN1CC1O; 92; 87; <1
N#Cc1cccc(NC(=O)CN)c1: N#Cc1cccc(NC(O)C=N)c1; 91; 91; <1
N#Cc1cccc(NC(=O)CN)c1: N#Cc1cccc(NC(O)=CN)c1; 99; 97; <1
N#Cc1cccc(NC(=O)CN)c1: N#Cc1cccc(N=C(O)CN)c1; 53; 53; <1
C#CCC(C=C)OC(=O)CO: C#CCC(C=C)OC(O)=CO; 112; 115; <1
C#CCC(C=C)OC(=O)CO: C#CCC(C=C)OC(O)C=O; 74; 75; <1
CC(C)CC(=O)C=CO: CC(C)C=C(O)CC=O; 57; 53; <1
CC(C)CC(=O)C=CO: CC(C)CC(=O)CC=O; 20; 15; <1
CC(C)CC(=O)C=CO: CC(C)CC(O)=CC=O; 0; 0; 47
CC(C)CC(=O)C=CO: CC(C)C=C(O)C=CO; 69; 67; <1
O=C(OCF)C(O)Br: O=C(Br)C(O)OCF; 37; 36; <1
O=C(OCF)C(O)Br: OC(Br)=C(O)OCF; 117; 116; <1
C=CC(C=O)OC(=O)CC#CC: C=CC(=CO)OC(=O)CC#CC; 8; 14; <1
C=CC(C=O)OC(=O)CC#CC: C=CC(=CO)OC(O)=CC#CC; 81; 84; <1
C=CC(C=O)OC(=O)CC#CC: C=CC(C=O)OC(O)=CC#CC; 75; 76; <1